**Computed heats of reaction (isolated molecules, 298.15 K, from a machine-learned potential, ±0.6 kcal/mol)**

reaction	reaction enthalpy (kcal/mol)	Gibbs energy of reaction (kcal/mol)	log10 K
C1CCC2SCC2NC1 + ClCl -> ClC1SC2CCCCNC12 + Cl	-30.1	-29.4	21.6
C1CCC2SCCC2C1 + OO -> O=S1CCC2CCCCC21 + O	-52.3	-51.2	37.5
C1CCC2SCNC2C1 + ClCl -> ClC1NC2CCCCC2S1 + Cl	-30.9	-30.3	22.2
C1CCC2SCOC2C1 + OO -> O=S1COC2CCCCC21 + O	-50.8	-49.5	36.3
C1CCCC(COC2CCNC2)CCC1 + ClCl -> ClC1NCCC1OCC1CCCCCCC1 + Cl	-32.9	-32.1	23.5
C1CCCC(NCC2CSCCCN2)CC1 + ClCl -> ClC1CCNC(CNC2CCCCCC2)CS1 + Cl	-26.1	-25.8	18.9
C1CCCC23CNC2CCCC3CC1 + ClCl -> ClC1CCCCCC2CCCC3NCC123 + Cl	-33.0	-31.8	23.3